## Computed enthalpies of isomers (gas phase, 298.15 K)

### C10H18ClN (±0.2 kcal/mol)

isomer	ΔH relative to the lowest isomer listed (kcal/mol)
C=C[C@H](CCl)N/C=C/C(C)(C)C	0.0
C=C[C@H](CCl)N/C=C\C(C)(C)C	2.3

### C6H7FO (±0.18 kcal/mol)

isomer	ΔH relative to the lowest isomer listed (kcal/mol)
C=C/C=C(\F)C(C)=O	0.0
C=C/C=C(/F)C(C)=O	1.7

### C6H6N2S (±0.4 kcal/mol)

isomer	ΔH relative to the lowest isomer listed (kcal/mol)
C=C[C@H](CC#N)SC#N	0.0
CC(=[N+]=[N-])c1cccs1	7.7